## Geometry, computed (gas phase, Å, at the energy minimum)

24
C10H10O3S
H 2.6596 0.5457 5.2375
H 0.6234 -0.5820 2.7163
H -3.3530 -0.7848 0.3510
H 0.1127 -1.0746 0.5357
C 0.9291 0.4461 2.6186
C -0.7344 -0.3834 0.5306
C 0.5521 1.2541 1.6150
C -0.8303 -0.4971 -1.9846
C 0.8841 -0.2777 -3.5488
H -3.4937 -0.8956 -1.4871
H 1.1860 -0.0115 -1.3771
H 0.8913 2.2803 1.5853
O 2.0811 0.0956 4.6096
H -0.1691 -0.6516 -5.4438
C -0.1675 -0.5615 -4.3710
C 1.8067 1.0065 3.6480
H 1.8861 -0.0978 -3.9048
C 0.5043 -0.2401 -2.1814
C -1.5514 -0.5452 -0.7146
O 2.2545 2.1275 3.6805
O -0.2349 0.9564 0.5792
S -1.6183 -0.7864 -3.4923
H -1.3480 -0.5690 1.4131
C -2.8706 -0.7539 -0.6149

Structure: C=C(CO/C=C/C(=O)O)c1cccs1

24
C10H10O3S
H 1.5169 3.4189 1.1169
C -0.8610 2.9366 -2.5308
H 1.6442 -2.1906 1.7128
C 0.6625 -2.0109 1.2838
O -2.0089 -1.9257 0.0303
O -2.3188 -3.9748 0.8831
S 0.4180 3.3182 -1.4619
C -1.5803 -2.8605 0.6624
O 0.4381 -0.7769 0.8305
C -0.6551 1.0018 -1.2674
H -0.9084 0.0117 -0.9197
H 2.0968 -0.3675 -0.3131
C 1.2233 1.4440 0.4168
H 2.4325 2.0900 2.0189
H 2.2972 -0.0936 1.4365
C -0.2540 -2.9905 1.2669
C -1.3363 1.6747 -2.3165
H -2.1456 1.2396 -2.8818
C 1.7514 2.3697 1.2279
H -3.1661 -3.8170 0.4493
C 1.6125 0.0071 0.5920
H 0.0013 -3.9341 1.7201
C 0.3270 1.7732 -0.6953
H -1.1873 3.6566 -3.2618

Structure: C=C(CO/C=C\C(=O)O)c1cccs1

22
C9H7F3O2S
S 2.1667 -0.1913 0.2497
C 1.9848 -0.0682 2.7925
H 2.2096 -0.1656 3.8429
C -1.5161 -0.8295 -1.1618
C -0.3600 1.0260 0.0280
C 0.7550 0.5263 0.9134
C -1.4485 0.0100 -0.1392
C 0.7969 0.5223 2.2821
H 0.0045 0.9221 2.8981
O -1.9787 2.4592 1.0952
H -2.2098 -0.0505 0.6235
F -1.8827 -1.2276 -3.8598
F 0.2563 -1.4038 -4.0525
C 2.8182 -0.5003 1.8009
H -0.1322 3.1330 0.6675
H -2.2818 -1.5785 -1.2895
F -0.8572 -2.8527 -2.9113
H 0.0641 1.2818 -0.9463
C -0.8731 2.3165 0.6385
C -0.7578 -1.5611 -3.2268
O -0.5353 -0.7892 -2.1456
H 3.7772 -0.9790 1.9003

Structure: O=C[C@H](/C=C\OC(F)(F)F)c1cccs1

18
C4H11NO2
H -0.8908 3.0509 1.6222
H 2.4128 -2.7761 -0.3664
H -0.6945 -1.6153 -1.6227
H 0.8550 -3.2932 -1.0488
N -0.7269 -0.6452 0.1984
H -1.7241 -0.7944 0.1630
O 1.2267 -1.2587 -0.9697
O -0.9684 1.6830 0.0633
C -0.4113 0.6045 0.8019
H -0.8001 0.6272 1.8246
H 0.6775 0.7098 0.8348
H 0.9195 -2.5972 0.5857
C 1.3514 -2.5523 -0.4138
H -0.0788 0.0578 -1.6928
C -0.1111 -0.8538 -1.0958
C -0.5591 2.9252 0.5867
H -1.0076 3.7010 -0.0262
H 0.5300 3.0269 0.5557

Structure: COCNCOC

49
C15H27BN2O4
C 1.9045 2.3844 -0.5878
C 0.2953 -3.9124 0.4295
H -0.5493 1.4808 4.3140
H 2.4325 2.2056 1.5029
H -0.2466 -3.2891 2.4392
H -3.1083 -2.4304 -0.3311
H 2.4926 0.3545 -0.1506
C 1.6876 2.7303 0.8926
C 0.1614 -3.3528 -0.9802
H -2.1507 -0.0753 -2.2851
H 0.8586 0.5784 2.4609
H -0.6938 0.4166 1.5973
H 2.9345 2.6999 -0.8107
B 1.0320 3.2769 -1.5733
H 1.3434 -4.0929 0.6729
C -1.4590 -2.1325 -2.5120
O 0.7750 4.5586 -1.1652
C -0.0667 -0.0534 -2.0303
C -2.0263 -2.3086 -0.2188
C -1.3008 -3.0803 -1.3286
O -1.6912 -0.9335 -0.4671
H -0.4734 2.7848 0.8043
H 2.3239 0.6966 -1.8709
H -0.2284 -4.8699 0.5072
H -1.7753 1.9825 3.1382
H 0.5832 -4.0323 -1.7218
H 0.2663 -1.9903 1.3809
O 0.5875 2.9089 -2.7988
H 0.7352 -2.4241 -1.0436
C -0.3060 -2.9212 1.4160
O 0.3510 0.1915 -3.1636
H 1.8912 3.7973 1.0070
C 1.8900 0.8871 -0.8901
C 0.0796 3.1182 2.8835
H 0.6858 1.9737 -3.0432
H -2.3214 -3.3201 1.4991
C -0.7068 1.8630 3.3081
H -0.6844 -2.2385 -3.2687
C -1.4080 -0.7454 -1.8474
H 1.0240 3.1954 3.4249
N 0.5716 0.2784 -0.9043
H 0.0993 0.0502 -0.0448
H -0.4256 4.0812 2.9148
H -2.4261 -2.2719 -2.9930
C -0.0439 1.1035 2.1392
H 0.2901 5.0359 -1.8425
C 0.3142 2.4761 1.4959
H -1.8138 -4.0288 -1.4980
N -1.7044 -2.6066 1.1430

Structure: O=C(NC[C@H](CC1CCC1)B(O)O)[C@H]1C[C@H]2CCCN[C@H]2O1

49
C15H27BN2O4
C 0.8580 -5.8748 -1.1367
H 1.5153 -4.2162 0.8311
H -1.3211 1.5033 2.3539
H -0.6738 -4.3422 -1.2935
H 1.1976 -3.6732 -2.8516
C -1.6728 1.5015 0.2037
H -2.0969 4.4688 3.3633
C 0.3856 -4.4071 -1.0315
C 0.6071 -1.9288 -1.7078
N -0.0175 4.6370 0.0591
C 0.4568 -6.0674 0.3412
H -0.2290 -4.0538 1.1285
H 0.6935 6.4640 0.7654
C 0.7684 -1.3505 -0.2998
C -0.7202 5.6697 2.1889
H 0.5061 -1.8949 -4.3637
H -2.5809 1.4910 -0.3994
H 0.4625 2.9186 1.1861
H -0.4706 -1.9842 -1.9089
B 1.2651 -0.9972 -2.8010
C 0.5229 -4.5346 0.5069
C 0.4068 5.4962 1.1737
H -0.4603 3.8249 3.2992
O 1.0928 -1.1703 -4.1464
C -1.5834 3.4760 1.5024
C 1.1675 -3.3600 -1.8022
O -0.7561 2.4334 -0.3974
H 0.5850 0.7572 -0.5977
N 0.1515 -0.0469 -0.1741
H -2.9977 1.8366 1.9155
H 1.9417 -5.9168 -1.2575
C -1.1300 0.0841 0.2177
O -1.8387 -0.8382 0.5966
H 2.4219 0.5134 -3.1627
H 0.3916 -6.5094 -1.8878
H 2.2085 -3.3684 -1.4592
H 0.2950 -1.9917 0.4381
H -2.3432 3.9927 0.9086
O 2.0746 0.0306 -2.4085
H 0.7476 4.5290 -0.5958
H 1.2841 5.0796 1.6916
C -1.9639 2.0111 1.6322
H -1.5423 6.2039 1.7089
H 1.1032 -6.6764 0.9685
C -1.2363 4.3232 2.7099
C -0.3742 3.3555 0.6052
H -0.5665 -6.4287 0.4285
H -0.3619 6.2886 3.0121
H 1.8268 -1.2583 -0.0536

Structure: O=C(NC[C@H](CC1CCC1)B(O)O)[C@H]1C[C@H]2CCCN[C@@H]2O1